Computed bond dissociation enthalpy by substituent (isolated molecules, 298.15 K, from a machine-learned potential, ±0.02 eV)

substituent	molecule	product	bond dissociation enthalpy (eV)
dimethylamino	CN(C)c1cccnc1C(=O)OO	CN(C)c1c[c]cnc1C(=O)OO + [H]	4.880
methylthio	CSc1cccnc1C(=O)OO	CSc1c[c]cnc1C(=O)OO + [H]	4.916
ethynyl	C#Cc1cccnc1C(=O)OO	C#Cc1c[c]cnc1C(=O)OO + [H]	4.932
H	2-peroxycarboxypyridine (O=C(OO)c1ccccn1)	O=C(OO)c1cc[c]cn1 + [H]	4.932
acetyl	CC(=O)c1cccnc1C(=O)OO	CC(=O)c1c[c]cnc1C(=O)OO + [H]	4.936
methoxycarbonyl	COC(=O)c1cccnc1C(=O)OO	COC(=O)c1c[c]cnc1C(=O)OO + [H]	4.946
carboxy	O=C(O)c1cccnc1C(=O)OO	O=C(O)c1c[c]cnc1C(=O)OO + [H]	4.946
nitro	O=C(OO)c1ncccc1[N+](=O)[O-]	O=C(OO)c1nc[c]cc1[N+](=O)[O-] + [H]	4.966

substituent	molecule	product	bond dissociation enthalpy (eV)
methylthio	CSC(N)C(=O)NCC(C)C	CSC(N)C(=O)[N]CC(C)C + [H]	4.689
bromo	CC(C)CNC(=O)C(N)Br	CC(C)C[N]C(=O)C(N)Br + [H]	4.697
methyl	CC(C)CNC(=O)C(C)N	CC(C)C[N]C(=O)C(C)N + [H]	4.725
isopropyl	CC(C)CNC(=O)C(N)C(C)C	CC(C)C[N]C(=O)C(N)C(C)C + [H]	4.765
dimethylamino	CC(C)CNC(=O)C(N)N(C)C	CC(C)C[N]C(=O)C(N)N(C)C + [H]	4.767
methoxycarbonyl	COC(=O)C(N)C(=O)NCC(C)C	COC(=O)C(N)C(=O)[N]CC(C)C + [H]	4.790
methoxy	COC(N)C(=O)NCC(C)C	COC(N)C(=O)[N]CC(C)C + [H]	4.791
amino	CC(C)CNC(=O)C(N)N	CC(C)C[N]C(=O)C(N)N + [H]	4.797

substituent	molecule	product	bond dissociation enthalpy (eV)
vinyl	C=CCC(=O)CP(=O)(OC)OC	C=CC[C]=O + [CH2]P(=O)(OC)OC	3.653
tert-butyl	COP(=O)(CC(=O)CC(C)(C)C)OC	[CH2]P(=O)(OC)OC + CC(C)(C)C[C]=O	3.664
cyclopropyl	COP(=O)(CC(=O)CC1CC1)OC	[CH2]P(=O)(OC)OC + O=[C]CC1CC1	3.665
H	COP(=O)(CC(C)=O)OC	[CH2]P(=O)(OC)OC + C[C]=O	3.677
benzyl	COP(=O)(CC(=O)CCc1ccccc1)OC	[CH2]P(=O)(OC)OC + O=[C]CCc1ccccc1	3.697
mercapto	COP(=O)(CC(=O)CS)OC	[CH2]P(=O)(OC)OC + O=[C]CS	3.727
methylthio	COP(=O)(CC(=O)CSC)OC	[CH2]P(=O)(OC)OC + CSC[C]=O	3.739
acetamido	COP(=O)(CC(=O)CNC(C)=O)OC	[CH2]P(=O)(OC)OC + CC(=O)NC[C]=O	3.880